Acidities of Nc1cccc2ccc(C(=O)O)cc12 (calculated, isolated molecules, 298.15 K, machine-learned potential, ±0.03 eV):

| ion formed | atom | deprotonation enthalpy (eV) |
| --- | --- | --- |
| Nc1cccc2ccc(C(=O)[O-])cc12 | O | 14.657 |
| [NH-]c1cccc2ccc(C(=O)O)cc12 | N | 15.229 |